# Geometry, computed (isolated molecules, Å, at the energy minimum)

29
C9H13N3O3S
O -0.22 -3.41 -1.35
H 2.66 -0.42 1.76
H 1.26 -2.11 0.72
H 2.93 2.06 -1.07
N -2.36 2.27 2.32
N -3.67 1.99 2.65
C -3.92 0.78 2.22
S -0.40 -2.07 -0.86
H 3.62 -0.46 0.26
C -0.59 1.00 1.16
H -0.89 -0.00 -1.86
H 3.05 1.08 0.94
H -4.86 0.27 2.33
C -0.76 -1.02 -2.22
H -2.70 -0.66 1.18
H -1.69 -1.41 -2.63
H 1.94 -2.00 -0.92
C 1.95 1.80 -1.46
O 1.71 0.40 -1.37
C 2.80 0.04 0.78
O -1.39 -1.84 0.16
C 1.52 -0.09 -0.05
H 0.04 -1.08 -2.94
C -1.89 1.22 1.70
N -2.84 0.24 1.61
H 1.18 2.37 -0.94
C 1.21 -1.58 -0.23
C 0.40 0.58 0.62
H 1.92 2.04 -2.52

Structure: CO[C@@](C)(C#Cc1nnc[nH]1)CS(C)(=O)=O

50
C14H29F2N3OS
C 1.82 -1.52 1.84
H 1.48 -1.76 -3.91
F -3.06 2.00 -1.86
H 1.77 0.94 -1.72
H 2.87 -0.07 -0.21
H 0.19 -2.81 -3.28
H -0.47 3.80 -2.00
H -2.39 -0.98 1.86
C 1.24 -0.25 1.22
F -3.41 2.11 0.27
H 0.94 0.26 -3.10
C -0.99 0.63 0.20
H 1.54 -0.11 3.99
S 1.66 -2.08 -1.51
C 0.82 0.52 -2.05
H -1.25 0.91 1.21
H 1.85 -3.43 -3.44
C -0.75 -1.82 0.69
H -1.84 -2.57 2.40
H 0.86 1.53 3.99
H -2.32 -3.19 0.17
H 2.11 -2.23 1.07
H 2.41 1.22 3.20
H -3.29 3.74 -0.89
H -2.47 -1.66 -0.67
H -0.01 -2.60 0.84
N -1.45 2.98 -0.48
C 2.43 0.50 0.60
H -1.06 1.21 -2.41
C -1.75 -2.40 -0.32
O 0.67 0.59 2.23
H 3.20 0.61 1.36
H -0.46 -1.11 -1.76
H 2.17 1.49 0.25
C -0.52 1.85 -0.57
H -1.90 0.26 -0.29
C 1.42 0.81 3.40
C -2.81 2.78 -0.74
H 1.11 -2.01 2.51
H -0.89 -1.12 2.77
H 0.40 2.22 -0.11
H 2.71 -1.27 2.41
N -0.21 1.55 -1.97
H -1.25 -2.85 -1.18
N -0.99 4.13 -1.19
C -1.50 -1.60 2.01
H -0.35 4.62 -0.58
C 0.45 -0.75 -1.27
C 1.25 -2.55 -3.20
C 0.03 -0.54 0.22

Structure: COC(C)(C)[C@@]1(C(C)C)C[C@H](N(N)C(F)F)NC[C@H]1SC

39
C12H25NO
H -0.57 -0.90 -1.23
H 1.04 1.01 -1.55
H 2.81 2.92 -0.79
C 1.47 -0.75 0.54
H 3.05 3.01 0.97
C -2.39 -0.92 -0.12
H -2.97 0.60 1.31
H -2.02 -2.80 -1.15
H -1.00 1.42 0.69
H -3.64 0.08 -3.02
C 0.75 1.37 -0.55
H -2.48 -0.94 2.05
C 4.02 0.48 1.10
C -2.89 -0.47 -2.44
H 0.84 2.45 -0.56
H -3.61 -2.67 -0.39
H 2.08 -1.20 1.33
H 1.47 1.19 1.46
O -3.19 -0.23 -1.09
C 0.01 -1.11 0.80
H 1.80 -1.19 -0.41
H -0.28 -0.73 1.79
C -0.91 -0.51 -0.26
C 1.70 0.75 0.47
H 4.00 -0.61 1.07
H -2.17 -2.95 0.59
C -2.55 -2.43 -0.28
H -2.97 -1.53 -2.70
N 3.10 1.05 0.13
H 4.41 2.65 -0.11
H -1.35 1.47 -1.02
C -3.00 -0.49 1.21
H -0.09 -2.19 0.84
C -0.71 1.00 -0.28
C 3.35 2.48 0.05
H 5.03 0.80 0.87
H -4.04 -0.80 1.23
H -1.90 -0.11 -2.72
H 3.79 0.80 2.13

Structure: COC(C)(C)[C@H]1CC[C@H](N(C)C)CC1

41
C11H18N4O6S2
H -0.34 -3.83 0.52
O -0.78 1.36 1.78
H 1.19 -3.14 0.68
H -2.35 2.96 0.53
C -3.05 2.15 0.36
H -2.90 -1.07 -0.89
H -3.95 -0.47 0.40
N 3.43 0.51 -0.30
S -0.38 -2.06 1.84
C 2.94 -0.71 -0.50
C 1.24 1.05 0.51
N 0.30 -3.35 1.13
H 5.83 -0.64 -0.83
H -3.58 1.96 1.29
H -0.13 2.66 0.29
N 1.72 -1.15 -0.27
C 2.56 1.39 0.20
S 4.06 -1.93 -1.20
H -4.06 0.21 -1.22
H -3.78 2.47 -0.38
H -2.45 2.62 -2.20
C -3.37 -0.18 -0.47
H -1.15 1.77 -3.05
C 0.86 -0.26 0.25
H -2.14 -0.08 1.80
O 4.10 -1.68 -2.60
H 0.75 2.65 1.83
C -0.51 -0.76 0.58
H -0.92 -1.26 -0.30
C 0.26 2.02 1.09
H -2.70 0.96 -2.80
C -1.47 0.35 1.06
O -1.43 1.13 -1.16
O 3.68 -3.19 -0.66
O -1.73 -2.44 2.15
C -2.34 0.88 -0.09
N 5.52 -1.57 -0.59
C -1.98 1.65 -2.36
H 2.93 2.39 0.38
H 5.60 -1.78 0.39
O 0.51 -1.58 2.83

Structure: COC(C)(C)[C@@H]1OCc2cnc(S(N)(=O)=O)nc2[C@H]1S(N)(=O)=O

23
C7H12N2O2
H 2.75 0.91 -0.77
H -1.26 0.27 1.80
H 2.77 -0.71 -1.48
C 1.06 1.49 1.28
C -1.43 -1.28 0.39
N -2.35 -2.79 -0.92
H -0.24 -2.90 -0.52
H 1.64 0.93 2.01
C -0.48 1.30 -0.69
H -1.27 1.87 -0.21
C 2.13 0.12 -1.19
H -0.94 0.61 -1.41
H 1.62 0.50 -2.08
C -1.17 -2.38 -0.35
H 0.15 2.00 -1.24
N -3.29 -2.02 -0.59
O 1.22 -0.40 -0.24
H 0.03 -0.94 1.87
C -0.60 -0.36 1.20
H 0.35 2.13 1.81
H 1.73 2.14 0.72
C 0.32 0.53 0.35
O -2.74 -1.01 0.27

Structure: COC(C)(C)Cc1cnno1

32
C12H14N2O3S
O 0.26 3.21 1.83
C 0.08 2.63 -0.82
H 1.37 -2.63 -1.26
C 0.21 0.24 -0.19
C 0.67 -2.56 -2.10
H -0.94 -2.51 1.54
C 0.06 -1.25 -2.33
C 1.60 -1.28 1.28
H -0.61 3.14 -2.78
H 2.12 -1.68 0.42
H 1.02 3.77 2.00
H 0.16 3.65 -0.47
H -0.20 -2.78 -0.02
H -1.62 -1.74 0.09
O 0.51 -3.50 -2.85
H -1.82 0.69 3.06
C -1.66 0.15 2.13
C -0.70 -2.03 0.59
C 0.36 1.59 0.12
H 0.63 1.29 2.08
N 0.85 1.99 1.37
H -2.35 -0.69 2.08
C 0.19 -0.83 0.91
S -0.42 -0.93 -3.94
H -1.87 0.83 1.30
C -0.34 2.36 -2.08
H 2.18 -0.43 1.65
N -0.63 0.66 -3.76
H 1.56 -2.04 2.06
C -0.36 1.01 -2.49
C -0.01 -0.06 -1.59
O -0.31 -0.27 2.14

Structure: COC(C)(C)c1c(NO)ccc2nsc(C=O)c12